**Computed enthalpies of homolysis (isolated molecules, 298.15 K, from a machine-learned potential, ±2 kJ/mol)**

**C=CC1CC1CCl**

bond: radicals formed | enthalpy of homolysis (kJ/mol)
- C-C: vinyl radical ([CH]=C) + ClCC1[CH]C1 | 460
- C-C: C=CC1[CH]C1 + [CH2]Cl | 404
- C-Cl: [CH2]C1CC1C=C + chlorine atom ([Cl]) | 338
- C-H: [CH]=CC1CC1CCl + hydrogen atom ([H]) | 468
- C-H: C=[C]C1CC1CCl + hydrogen atom ([H]) | 447
- C-H: C=C[C]1CC1CCl + hydrogen atom ([H]) | 398
- C-H: C=CC1[CH]C1CCl + hydrogen atom ([H]) | 455
- C-H: C=CC1C[C]1CCl + hydrogen atom ([H]) | 444
- C-H: C=CC1CC1[CH]Cl + hydrogen atom ([H]) | 397

**C=CC1CC1Cc1ccccc1**

- C-C: vinyl radical ([CH]=C) + [CH]1CC1Cc1ccccc1 | 463
- C-C: C=CC1[CH]C1 + benzyl radical ([CH2]c1ccccc1) | 361
- C-C: [CH2]C1CC1C=C + phenyl radical ([c]1ccccc1) | 416
- C-H: [CH]=CC1CC1Cc1ccccc1 + hydrogen atom ([H]) | 472
- C-H: C=[C]C1CC1Cc1ccccc1 + hydrogen atom ([H]) | 449
- C-H: C=C[C]1CC1Cc1ccccc1 + hydrogen atom ([H]) | 398
- C-H: C=CC1[CH]C1Cc1ccccc1 + hydrogen atom ([H]) | 457
- C-H: C=CC1C[C]1Cc1ccccc1 + hydrogen atom ([H]) | 445
- C-H: C=CC1CC1[CH]c1ccccc1 + hydrogen atom ([H]) | 366
- C-H: C=CC1CC1Cc1[c]cccc1 + hydrogen atom ([H]) | 470
- C-H: C=CC1CC1Cc1c[c]ccc1 + hydrogen atom ([H]) | 470
- C-H: C=CC1CC1Cc1cc[c]cc1 + hydrogen atom ([H]) | 472